Calculated electron affinities of radicals (gas phase, 298.15 K, ±0.03 eV):

radical	anion	electron affinity (eV)
[CH2]C(=O)c1cccc(C(=O)OCOC)c1	[CH2-]C(=O)c1cccc(C(=O)OCOC)c1	2.283